Enthalpies of homolysis, calculated (isolated molecules, 298.15 K, ±0.02 eV):

CCC(O)C(=O)OCF:

bond: radicals formed; enthalpy of homolysis (eV)
C-C: [CH3] + [CH2]C(O)C(=O)OCF; 3.969
C-C: [CH2]C + O=C([CH]O)OCF; 3.266
C-O: CC[CH]C(=O)OCF + [OH]; 3.891
C-C: CC[CH]O + O=[C]OCF; 3.945
C-O: CCC(O)[C]=O + [O]CF; 4.151
C-O: CCC(O)C([O])=O + [CH2]F; 4.163
C-F: [CH2]OC(=O)C(O)CC + [F]; 4.989
C-H: [CH2]CC(O)C(=O)OCF + [H]; 4.411
C-H: C[CH]C(O)C(=O)OCF + [H]; 4.345
C-H: CC[C](O)C(=O)OCF + [H]; 3.567
O-H: CCC([O])C(=O)OCF + [H]; 4.772
C-H: CCC(O)C(=O)O[CH]F + [H]; 4.427

CCC(O)C(=O)OCS:

C-C: [CH3] + [CH2]C(O)C(=O)OCS; 3.973
C-C: [CH2]C + O=C([CH]O)OCS; 3.287
C-O: CC[CH]C(=O)OCS + [OH]; 3.917
C-C: CC[CH]O + O=[C]OCS; 3.989
C-O: CCC(O)[C]=O + [O]CS; 4.378
C-O: CCC(O)C([O])=O + [CH2]S; 3.718
C-S: [CH2]OC(=O)C(O)CC + [SH]; 3.255
C-H: [CH2]CC(O)C(=O)OCS + [H]; 4.414
C-H: C[CH]C(O)C(=O)OCS + [H]; 4.352
C-H: CC[C](O)C(=O)OCS + [H]; 3.589
O-H: CCC([O])C(=O)OCS + [H]; 4.788
C-H: CCC(O)C(=O)O[CH]S + [H]; 4.234
S-H: CCC(O)C(=O)OC[S] + [H]; 3.811